## Isomers of C6H11NO2S, calculated (isolated molecules, 298.15 K, from a machine-learned potential, ±0.8 kJ/mol)

| isomer | relative enthalpy (kJ/mol) |
| --- | --- |
| CSC/C(O)=C/NC(C)=O | 0.0 |
| CSC/C(O)=C\NC(C)=O | 21.0 |